Enthalpies of isomers (calculated, gas phase, 298.15 K, ±0.3 kcal/mol)

**C14H18BrN3O4S**

isomer	ΔH relative to the lowest isomer listed (kcal/mol)
CNc1ncsc1C(=O)N[C@](C=O)([C@H]1CC[C@H](C=O)C1)[C@H](O)Br	0.0
CNc1ncsc1C(=O)N[C@](C=O)([C@H]1CC[C@@H](C=O)C1)[C@H](O)Br	0.6
CNc1ncsc1C(=O)N[C@](C=O)([C@H]1CC[C@@H](C=O)C1)[C@@H](O)Br	3.8
CNc1ncsc1C(=O)N[C@](C=O)([C@H]1CC[C@H](C=O)C1)[C@@H](O)Br	4.9

**C12H19F2N3O4S2**

isomer	ΔH relative to the lowest isomer listed (kcal/mol)
CN(C(F)F)[C@H]1CC[C@]23CCO[C@H]2S[C@@H](S(N)(=O)=O)[C@]13C(N)=O	0.0
CN(C(F)F)[C@H]1CC[C@]23CCO[C@@H]2S[C@@H](S(N)(=O)=O)[C@]13C(N)=O	11.1
CN(C(F)F)[C@H]1CC[C@@]23CCO[C@H]2S[C@H](S(N)(=O)=O)[C@]13C(N)=O	63.6

**C7H14N2O2**

isomer	ΔH relative to the lowest isomer listed (kcal/mol)
NC[C@H]1CCC[C@@H]([N+](=O)[O-])C1	0.0
NC[C@H]1CCC[C@H]([N+](=O)[O-])C1	1.2